## Computed geometry and vibrations of CN(CCl)[C@]1(/C=N/O)N[C@H]2CCC[C@@H]2S1, C9H16ClN3OS (isolated molecules, Å, at the energy minimum)

31
CN(CCl)[C@]1(/C=N/O)N[C@H]2CCC[C@@H]2S1 C9H16ClN3OS
C -3.0795 -0.0700 -0.7470
N -1.9613 0.5255 -0.0322
C -2.3498 1.4242 0.9767
Cl -3.3496 0.6716 2.3532
C -0.8573 -0.3701 0.3147
C -1.2500 -1.4657 1.2698
N -0.4731 -1.7652 2.2293
O -0.9884 -2.8269 2.9781
N 0.2515 0.3986 0.8179
C 1.1287 0.6874 -0.2978
C 2.5388 1.2036 -0.0848
C 3.2368 0.8152 -1.4229
C 2.2742 -0.1564 -2.1734
C 1.3650 -0.6116 -1.0476
S -0.2993 -1.2367 -1.3027
H -2.7150 -0.5915 -1.6277
H -3.7404 0.7311 -1.0728
H -3.6628 -0.7564 -0.1270
H -1.4868 1.8476 1.4699
H -3.0128 2.1791 0.5706
H -2.1782 -2.0026 1.1050
H -0.3337 -2.9345 3.6715
H 0.7308 -0.1546 1.5216
H 0.5932 1.3608 -0.9735
H 3.0021 0.6866 0.7574
H 2.5794 2.2718 0.1145
H 3.4428 1.6937 -2.0306
H 4.1923 0.3328 -1.2264
H 1.6907 0.3781 -2.9232
H 2.8037 -0.9664 -2.6689
H 1.9081 -1.2991 -0.3916

Harmonic vibrations (cm^-1): 39, 44, 70, 103, 113, 137, 161, 184, 196, 210, 229, 278, 316, 332, 354, 382, 388, 391, 430, 472, 490, 539, 584, 604, 622, 629, 755, 780, 809, 856, 871, 896, 900, 943, 956, 975, 985, 996, 1007, 1028, 1096, 1119, 1134, 1150, 1166, 1169, 1181, 1212, 1225, 1262, 1268, 1276, 1290, 1294, 1316, 1326, 1328, 1349, 1352, 1366, 1394, 1439, 1455, 1484, 1493, 1494, 1502, 1505, 1520, 1522, 1693, 3017, 3018, 3035, 3052, 3063, 3074, 3099, 3107, 3120, 3124, 3131, 3144, 3157, 3219, 3490, 3842
Zero-point energy: 677 kJ/mol
Entropy at 298.15 K (vibrations below 60 cm^-1 counted as 60): 520.7 J/(mol K)
Rotational constants (GHz): 0.751, 0.318, 0.293